## Enthalpies of isomers (calculated, isolated molecules, 298.15 K)

### C14H23BrN2O5 (±0.3 kcal/mol)

isomer: enthalpy above the lowest of these (kcal/mol)
C[C@H]1C[C@H](C[C@H](Br)[C@@H]2NCC[C@@H]2CO)O[C@H]1/C=N/OC(=O)O: 0.0
C[C@H]1C[C@H](C[C@H](Br)[C@H]2NCC[C@H]2CO)O[C@@H]1/C=N\OC(=O)O: 0.9
C[C@H]1C[C@H](C[C@H](Br)[C@H]2NCC[C@H]2CO)O[C@H]1/C=N\OC(=O)O: 1.0
C[C@H]1C[C@H](C[C@H](Br)[C@@H]2NCC[C@@H]2CO)O[C@H]1/C=N\OC(=O)O: 1.8

### C8H11F (±0.19 kcal/mol)

C#C[C@H]1CCC[C@H](F)C1: 0.0
C#C[C@H]1CCC[C@@H](F)C1: 0.4

### C5H12OSSi (±0.4 kcal/mol)

C=C(C)[SiH2]OCSC: 0.0
C=CC[SiH2]OCSC: 0.1
CC(=O)CCSC[SiH3]: 12.3

### C14H18N2O3S (±0.3 kcal/mol)

Nc1ccc2c(c1)NC[C@H](C(=O)O[C@@H]1CCSCO1)C2: 0.0
Nc1ccc2c(c1)NC[C@H](C(=O)O[C@H]1CCSCO1)C2: 0.6

### C7H9F2N3 (±0.5 kcal/mol)

CN(C)c1nccc(C(F)F)n1: 0.0
CC(C)c1ncnnc1C(F)F: 22.1

### C14H18ClN (±0.3 kcal/mol)

C=C[C@H](CN)C[C@@H](C=C)c1ccc(Cl)cc1: 0.0
C=C[C@H](CN)C[C@H](C=C)c1ccc(Cl)cc1: 1.5

### C8H13NO2 (±0.2 kcal/mol)

CC(C)/C=C/[C@H](C=O)C(N)=O: 0.0
CC(C)/C=C\[C@H](C=O)C(N)=O: 0.2

### C12H11NO2 (±0.2 kcal/mol)

COC(=O)/C=C/c1cccc(CC#N)c1: 0.0
COC(=O)/C=C\c1cccc(CC#N)c1: 4.6